**Conformers (calculated, isolated molecules, atoms numbered as in the SMILES, hydrogens last, ±0.4 kJ/mol)**

CS[C@@H]1CC[C@@H]1c1ccc(N)cc1:

conformer: shape | ΔE (kJ/mol)
1: C1-S2-C3-C4 178°; C5-C6-C7-C8 150°; C9-C10-N11-H25 -155° | 0.0
2: C1-S2-C3-C4 177°; C5-C6-C7-C8 152°; C9-C10-N11-H25 27° | 0.2
3: C1-S2-C3-C4 -72°; C5-C6-C7-C8 -163°; C9-C10-N11-H25 156° | 6.4
4: C1-S2-C3-C4 178°; C5-C6-C7-C8 147°; C9-C10-N11-H25 27° | 6.8
5: C1-S2-C3-C4 -75°; C5-C6-C7-C8 160°; C9-C10-N11-H25 -157° | 9.5

CS[C@@H]1CC[C@H]1c1ccc(N)cc1:

1: C1-S2-C3-C4 -180°; C5-C6-C7-C8 52°; C9-C10-N11-H25 28° | 0.0
2: C1-S2-C3-C4 -73°; C5-C6-C7-C8 147°; C9-C10-N11-H25 156° | 3.4
3: C1-S2-C3-C4 58°; C5-C6-C7-C8 -31°; C9-C10-N11-H25 156° | 3.7
4: C1-S2-C3-C4 61°; C5-C6-C7-C8 -35°; C9-C10-N11-H25 -29° | 3.8
5: C1-S2-C3-C4 -75°; C5-C6-C7-C8 47°; C9-C10-N11-H25 27° | 3.8

CO[C@@](O)(CCCO)c1ccc(N)cc1:

1: C1-O2-C3-O4 61°; O2-C3-O4-H19 57°; O2-C3-C5-C6 -42°; C3-C5-C6-C7 -62°; C5-C6-C7-O8 66°; hydrogen bond O4-H···O8 1.81 Å; hydrogen bond O8-H···O2 2.28 Å | 0.0
2: C1-O2-C3-O4 61°; O2-C3-O4-H19 58°; O2-C3-C5-C6 -42°; C3-C5-C6-C7 -63°; C5-C6-C7-O8 66°; hydrogen bond O4-H···O8 1.81 Å | 0.0
3: C1-O2-C3-O4 55°; O2-C3-O4-H19 69°; O2-C3-C5-C6 -54°; C3-C5-C6-C7 -81°; C5-C6-C7-O8 76°; hydrogen bond O4-H···O8 1.78 Å | 5.2
4: C1-O2-C3-O4 56°; O2-C3-O4-H19 92°; O2-C3-C5-C6 176°; C3-C5-C6-C7 59°; C5-C6-C7-O8 44°; hydrogen bond O4-H···O8 2.08 Å | 8.2
5: C1-O2-C3-O4 56°; O2-C3-O4-H19 92°; O2-C3-C5-C6 -42°; C3-C5-C6-C7 -49°; C5-C6-C7-O8 -47°; hydrogen bond O4-H···O8 1.86 Å | 8.2

N#Cc1cc(N)ccc1O/C=N/[C@@H]1COCS1:

1: C4-C5-N6-H19 157°; C8-C9-O10-C11 106°; C9-O10-C11-N12 -1°; C11-N12-C13-C14 118° | 0.0
2: C4-C5-N6-H19 -157°; C8-C9-O10-C11 -111°; C9-O10-C11-N12 5°; C11-N12-C13-C14 119° | 1.0
3: C4-C5-N6-H19 26°; C8-C9-O10-C11 112°; C9-O10-C11-N12 -3°; C11-N12-C13-C14 -128° | 4.6
4: C4-C5-N6-H19 -25°; C8-C9-O10-C11 113°; C9-O10-C11-N12 -4°; C11-N12-C13-C14 -130° | 5.2
5: C4-C5-N6-H19 26°; C8-C9-O10-C11 115°; C9-O10-C11-N12 -4°; C11-N12-C13-C14 -123° | 5.3

N#Cc1cc(N)ccc1O/C=N\[C@@H]1COCS1:

1: C4-C5-N6-H19 25°; C8-C9-O10-C11 49°; C9-O10-C11-N12 -166°; C11-N12-C13-C14 -178° | 0.0
2: C4-C5-N6-H19 25°; C8-C9-O10-C11 107°; C9-O10-C11-N12 -176°; C11-N12-C13-C14 -176° | 1.0
3: C4-C5-N6-H19 -25°; C8-C9-O10-C11 110°; C9-O10-C11-N12 -172°; C11-N12-C13-C14 180° | 2.0
4: C4-C5-N6-H19 157°; C8-C9-O10-C11 54°; C9-O10-C11-N12 -169°; C11-N12-C13-C14 -177° | 2.3
5: C4-C5-N6-H19 156°; C8-C9-O10-C11 -120°; C9-O10-C11-N12 -177°; C11-N12-C13-C14 -178° | 5.4

O=C(O[C@@H]1CCOC1)[C@H]1CCCOC1:

1: O1-C2-O3-C4 1°; C2-O3-C4-C5 -176°; O1-C2-C9-C10 -103°; C2 on C9 equatorial | 0.0
2: O1-C2-O3-C4 -2°; C2-O3-C4-C5 -174°; O1-C2-C9-C10 -25°; C2 on C9 equatorial | 0.3
3: O1-C2-O3-C4 1°; C2-O3-C4-C5 -171°; O1-C2-C9-C10 -111°; C2 on C9 equatorial | 1.3
4: O1-C2-O3-C4 -1°; C2-O3-C4-C5 -171°; O1-C2-C9-C10 -21°; C2 on C9 equatorial | 1.8
5: O1-C2-O3-C4 0°; C2-O3-C4-C5 -78°; O1-C2-C9-C10 -20°; C2 on C9 equatorial | 8.1